**Computed bonds broken and formed (gas phase, 298.15 K, bond dissociation enthalpies in kcal/mol, from a machine-learned potential, ±0.6 kcal/mol)**

C[Si](C)(C)CC(N)c1ccc(F)cc1 + methane, C → methylamine, CN + C[Si](C)(C)CCc1ccc(F)cc1; broken N-C in C[Si](C)(C)CC(N)c1ccc(F)cc1 72.6, C-H in methane, C 104.7; formed N-C in methylamine, CN 84.2, C-H in C[Si](C)(C)CCc1ccc(F)cc1 85.0; ΔH 177.3 - 169.2 = 8.1 kcal/mol

N#CCC(=O)C=CCC1CC1 + methane, C → CC(=O)C=CCC1CC1 + acetonitrile, CC#N; broken C-C in N#CCC(=O)C=CCC1CC1 74.5, C-H in methane, C 104.7; formed C-C in CC(=O)C=CCC1CC1 83.8, C-H in acetonitrile, CC#N 96.3; ΔH 179.2 - 180.1 = -0.9 kcal/mol

CC(=O)ON1CCN(OC(C)=O)CC1 + hydrogen chloride, Cl → chloromethane, CCl + CC(=O)ON1CCN(OC=O)CC1; broken C-C in CC(=O)ON1CCN(OC(C)=O)CC1 91.3, Cl-H in hydrogen chloride, Cl 103.0; formed C-Cl in chloromethane, CCl 83.6, C-H in CC(=O)ON1CCN(OC=O)CC1 97.7; ΔH 194.3 - 181.3 = 13.0 kcal/mol